Enthalpies of isomers, computed (isolated molecules, 298.15 K):

**C13H19N3O3SSi (±0.9 kcal/mol)**

{"isomer": "C[Si](C)(C)[C@@]12Cc3nncnc3C[C@@H]1SCO[C@@H]2C(=O)O", "relative_enthalpy_kcal_per_mol": 7.6}
{"isomer": "CCc1cccc(S(=O)(=O)Nc2ocnc2[Si](C)(C)C)n1", "relative_enthalpy_kcal_per_mol": 0.0}

**C11H14BrFO (±0.6 kcal/mol)**

{"isomer": "COC[C@@H](Br)CCc1ccc(F)cc1", "relative_enthalpy_kcal_per_mol": 7.3}
{"isomer": "OCCCC[C@@H](Br)c1ccc(F)cc1", "relative_enthalpy_kcal_per_mol": 0.0}

**C5H8FNO2 (±0.19 kcal/mol)**

{"isomer": "CC(=O)O[C@@H]1N[C@H]1CF", "relative_enthalpy_kcal_per_mol": 0.1}
{"isomer": "CC(=O)O[C@@H]1N[C@@H]1CF", "relative_enthalpy_kcal_per_mol": 0.0}